Computed vibrations (isolated molecules, harmonic)

C/N=C(/S)CO, C3H7NOS

Frequencies (harmonic, cm-1): 51, 108, 219, 245, 277, 293, 357, 369, 447, 577, 778, 864, 933, 1035, 1074, 1119, 1135, 1175, 1228, 1384, 1416, 1445, 1489, 1502, 1523, 1693, 2709, 3038, 3040, 3110, 3113, 3122, 3836
Zero-point energy: 63.9 kcal/mol
Entropy at 298.15 K (vibrations below 60 cm^-1 counted as 60): 362.0 J/(mol K)
Rotational constants (GHz): 3.761, 2.205, 1.498

C/N=C(\S)CO, C3H7NOS

Frequencies (harmonic, cm-1): 57, 112, 217, 240, 248, 269, 403, 416, 527, 538, 746, 904, 1018, 1054, 1090, 1112, 1140, 1205, 1270, 1321, 1438, 1472, 1493, 1510, 1514, 1708, 2708, 3011, 3014, 3042, 3079, 3147, 3683
Zero-point energy: 63.9 kcal/mol
Entropy at 298.15 K (vibrations below 60 cm^-1 counted as 60): 361.0 J/(mol K)
Rotational constants (GHz): 3.773, 2.290, 1.451

C/N=C(\S)COC(F)(F)F, C4H6F3NOS

Frequencies (harmonic, cm-1): 35, 47, 66, 85, 192, 223, 234, 295, 319, 350, 443, 484, 516, 564, 616, 619, 659, 682, 862, 925, 991, 1061, 1095, 1109, 1141, 1208, 1215, 1246, 1311, 1318, 1399, 1435, 1491, 1498, 1512, 1696, 2716, 3010, 3076, 3091, 3146, 3156
Zero-point energy: 67.4 kcal/mol
Entropy at 298.15 K (vibrations below 60 cm^-1 counted as 60): 433.7 J/(mol K)
Rotational constants (GHz): 2.106, 0.670, 0.606

C/N=C(/S)CS(C)(=O)=O, C4H9NO2S2

Frequencies (harmonic, cm-1): 32, 101, 120, 150, 205, 222, 236, 243, 318, 330, 362, 382, 443, 446, 491, 567, 710, 725, 805, 873, 901, 972, 976, 1019, 1104, 1128, 1150, 1174, 1222, 1272, 1357, 1383, 1436, 1455, 1457, 1461, 1484, 1514, 1694, 2710, 3039, 3063, 3074, 3117, 3132, 3136, 3168, 3181
Zero-point energy: 85.1 kcal/mol
Entropy at 298.15 K (vibrations below 60 cm^-1 counted as 60): 426.5 J/(mol K)
Rotational constants (GHz): 1.655, 0.938, 0.705

C/N=C(/S)Cc1ccc(OC)cc1, C10H13NOS

Frequencies (harmonic, cm-1): 15, 34, 67, 75, 101, 156, 204, 245, 253, 270, 303, 346, 362, 371, 421, 433, 449, 510, 522, 588, 646, 714, 747, 793, 824, 832, 851, 881, 921, 956, 976, 1029, 1032, 1082, 1103, 1125, 1133, 1162, 1183, 1200, 1209, 1214, 1245, 1288, 1325, 1338, 1356, 1437, 1455, 1478, 1480, 1492, 1507, 1515, 1518, 1556, 1629, 1665, 1692, 2706, 3022, 3024, 3042, 3085, 3090, 3094, 3121, 3159, 3170, 3176, 3206, 3220
Zero-point energy: 132.1 kcal/mol
Entropy at 298.15 K (vibrations below 60 cm^-1 counted as 60): 486.1 J/(mol K)
Rotational constants (GHz): 1.462, 0.332, 0.313

C/N=C(/S)Cc1ccncc1, C8H10N2S

Frequencies (harmonic, cm-1): 17, 42, 82, 106, 199, 235, 246, 326, 342, 374, 382, 448, 485, 494, 616, 677, 740, 778, 798, 842, 885, 887, 927, 981, 1005, 1009, 1033, 1094, 1104, 1109, 1132, 1163, 1210, 1242, 1247, 1267, 1334, 1375, 1438, 1447, 1475, 1491, 1516, 1532, 1610, 1647, 1693, 2707, 3023, 3047, 3091, 3093, 3124, 3170, 3174, 3188, 3192
Zero-point energy: 104.2 kcal/mol
Entropy at 298.15 K (vibrations below 60 cm^-1 counted as 60): 433.5 J/(mol K)
Rotational constants (GHz): 1.824, 0.569, 0.522